# Calculated acidities (isolated molecules, 298.15 K, ±0.02 eV)

## CC(O)CCCN

ion formed	atom	deprotonation enthalpy (eV)
CC([O-])CCCN	O	16.022

## CC(O)CCCc1ccccc1

ion formed	atom	deprotonation enthalpy (eV)
CC([O-])CCCc1ccccc1	O	16.102